**Enthalpies of isomers, computed (gas phase, 298.15 K, machine-learned potential, ±1 kJ/mol)**

C5H11N3O4S:

| isomer | ΔH relative to the lowest isomer listed (kJ/mol) |
| --- | --- |
| NS(=O)(=O)[C@H]1CNC[C@@H]([N+](=O)[O-])C1 | 4 |
| NS(=O)(=O)[C@H]1CNC[C@H]([N+](=O)[O-])C1 | 0 |

C4H7O3P:

| isomer | ΔH relative to the lowest isomer listed (kJ/mol) |
| --- | --- |
| C=C/C=C\P(=O)(O)O | 6 |
| C=C/C=C/P(=O)(O)O | 0 |

C14H21N3O2:

| isomer | ΔH relative to the lowest isomer listed (kJ/mol) |
| --- | --- |
| CN(CN(C)[C@H]1C[C@@H]1COc1ccccc1)C(N)=O | 2 |
| CN(CN(C)[C@H]1C[C@H]1COc1ccccc1)C(N)=O | 0 |